Conformers, computed (isolated molecules, atoms numbered as in the SMILES, hydrogens last, machine-learned potential, ±0.004 eV):

C[C@@H]1[C@@H](Cl)[C@@H](Cl)SC[C@]1(O)NC(=O)c1ccncn1

{"conformer": "1", "shape": "C8-C9-O10-H28 -67°; C8-C9-N11-C12 69°; C9-N11-C12-O13 0°; N11-C12-C14-C15 179°; C1 on C2 equatorial; Cl4 on C3 equatorial; Cl6 on C5 axial; O10 on C9 equatorial; N11 on C9 axial; hydrogen bond O10-H···O13 2.02 Å", "relative_energy_ev": 0.000}
{"conformer": "2", "shape": "C8-C9-O10-H28 -154°; C8-C9-N11-C12 145°; C9-N11-C12-O13 2°; N11-C12-C14-C15 180°; C1 on C2 equatorial; Cl4 on C3 equatorial; Cl6 on C5 axial; O10 on C9 equatorial; N11 on C9 axial; hydrogen bond O10-H···O13 1.84 Å", "relative_energy_ev": 0.002}
{"conformer": "3", "shape": "C8-C9-O10-H28 69°; C8-C9-N11-C12 -37°; C9-N11-C12-O13 -6°; N11-C12-C14-C15 179°; C1 on C2 axial; Cl4 on C3 axial; Cl6 on C5 equatorial; O10 on C9 axial; N11 on C9 equatorial", "relative_energy_ev": 0.327}

C[C@@H]1[C@@H](Cl)[C@H](Cl)SC[C@]1(O)NC(=O)c1ccncn1

{"conformer": "1", "shape": "C8-C9-O10-H28 -154°; C8-C9-N11-C12 144°; C9-N11-C12-O13 1°; N11-C12-C14-C15 -180°; C1 on C2 equatorial; Cl4 on C3 equatorial; Cl6 on C5 equatorial; O10 on C9 equatorial; N11 on C9 axial; hydrogen bond O10-H···O13 1.83 Å", "relative_energy_ev": 0.000}
{"conformer": "2", "shape": "C8-C9-O10-H28 -68°; C8-C9-N11-C12 70°; C9-N11-C12-O13 4°; N11-C12-C14-C15 -180°; C1 on C2 equatorial; Cl4 on C3 equatorial; Cl6 on C5 equatorial; O10 on C9 equatorial; N11 on C9 axial; hydrogen bond O10-H···O13 1.98 Å", "relative_energy_ev": 0.004}
{"conformer": "3", "shape": "C8-C9-O10-H28 -176°; C8-C9-N11-C12 167°; C9-N11-C12-O13 1°; N11-C12-C14-C15 179°; C1 on C2 axial; Cl4 on C3 axial; Cl6 on C5 axial; O10 on C9 axial; N11 on C9 equatorial; hydrogen bond O10-H···O13 2.08 Å", "relative_energy_ev": 0.203}
{"conformer": "4", "shape": "C8-C9-O10-H28 -173°; C8-C9-N11-C12 162°; C9-N11-C12-O13 2°; N11-C12-C14-C15 179°; hydrogen bond O10-H···O13 2.00 Å", "relative_energy_ev": 0.231}

C[C@@H]1[C@H](Cl)[C@@H](Cl)SC[C@@]1(O)NC(=O)c1ccncn1

{"conformer": "1", "shape": "C8-C9-O10-H28 168°; C8-C9-N11-C12 -162°; C9-N11-C12-O13 2°; N11-C12-C14-C15 -179°; C1 on C2 axial; Cl4 on C3 equatorial; Cl6 on C5 equatorial; O10 on C9 equatorial; N11 on C9 axial; hydrogen bond O10-H···O13 1.93 Å", "relative_energy_ev": 0.000}
{"conformer": "2", "shape": "C8-C9-O10-H28 68°; C8-C9-N11-C12 -70°; C9-N11-C12-O13 -2°; N11-C12-C14-C15 179°; C1 on C2 axial; Cl4 on C3 equatorial; Cl6 on C5 equatorial; O10 on C9 equatorial; N11 on C9 axial; hydrogen bond O10-H···O13 1.98 Å", "relative_energy_ev": 0.062}
{"conformer": "3", "shape": "C8-C9-O10-H28 69°; C8-C9-N11-C12 -69°; C9-N11-C12-O13 -7°; N11-C12-C14-C15 179°; hydrogen bond O10-H···O13 1.92 Å", "relative_energy_ev": 0.184}
{"conformer": "4", "shape": "C8-C9-O10-H28 171°; C8-C9-N11-C12 -168°; C9-N11-C12-O13 4°; N11-C12-C14-C15 -180°; hydrogen bond O10-H···O13 2.01 Å", "relative_energy_ev": 0.185}
{"conformer": "5", "shape": "C8-C9-O10-H28 66°; C8-C9-N11-C12 -71°; C9-N11-C12-O13 -2°; N11-C12-C14-C15 179°; hydrogen bond O10-H···O13 1.98 Å", "relative_energy_ev": 0.198}

O=C(O)C1(Cl)C[C@@H]2CCC[C@H]2C1

{"conformer": "1", "shape": "O1-C2-O3-H13 2°; O1-C2-C4-Cl5 -119°", "relative_energy_ev": 0.000}
{"conformer": "2", "shape": "O1-C2-O3-H13 180°; O1-C2-C4-Cl5 -178°", "relative_energy_ev": 0.026}
{"conformer": "3", "shape": "O1-C2-O3-H13 0°; O1-C2-C4-Cl5 6°", "relative_energy_ev": 0.040}
{"conformer": "4", "shape": "O1-C2-O3-H13 -179°; O1-C2-C4-Cl5 10°", "relative_energy_ev": 0.284}

O=C(O)[C@@]1(Cl)C[C@H]2CCC[C@H]2C1

{"conformer": "1", "shape": "O1-C2-O3-H13 -2°; O1-C2-C4-Cl5 114°", "relative_energy_ev": 0.000}
{"conformer": "2", "shape": "O1-C2-O3-H13 0°; O1-C2-C4-Cl5 1°", "relative_energy_ev": 0.033}
{"conformer": "3", "shape": "O1-C2-O3-H13 -2°; O1-C2-C4-Cl5 112°", "relative_energy_ev": 0.059}
{"conformer": "4", "shape": "O1-C2-O3-H13 0°; O1-C2-C4-Cl5 0°", "relative_energy_ev": 0.097}
{"conformer": "5", "shape": "O1-C2-O3-H13 -180°; O1-C2-C4-Cl5 0°", "relative_energy_ev": 0.301}

O=C(O)[C@]1(Cl)C[C@H]2CCC[C@H]2C1

{"conformer": "1", "shape": "O1-C2-O3-H13 3°; O1-C2-C4-Cl5 -107°", "relative_energy_ev": 0.000}
{"conformer": "2", "shape": "O1-C2-O3-H13 2°; O1-C2-C4-Cl5 -110°", "relative_energy_ev": 0.055}
{"conformer": "3", "shape": "O1-C2-O3-H13 173°; O1-C2-C4-Cl5 -151°", "relative_energy_ev": 0.122}